Acidities (calculated, gas phase, 298.15 K, from a machine-learned potential, ±2 kJ/mol):

C=CCNC(=O)C(N)CN

ion formed,atom,deprotonation enthalpy (kJ/mol)
C=CC[N-]C(=O)C(N)CN,N,1482
C=CCNC(=O)[C-](N)CN,C,1567
C=CCNC(=O)C([NH-])CN,N,1572

C=CCC(=O)OC(C)Cc1ccc(F)cc1

ion formed,atom,deprotonation enthalpy (kJ/mol)
C=C[CH-]C(=O)OC(C)Cc1ccc(F)cc1,C,1466

CCC(C(=O)O)C(=O)O

ion formed,atom,deprotonation enthalpy (kJ/mol)
CCC(C(=O)[O-])C(=O)O,O,1341
CC[C-](C(=O)O)C(=O)O,C,1391

CC(Cl)c1c(C(N)=O)cnc2c1ncn2P(C)C

ion formed,atom,deprotonation enthalpy (kJ/mol)
CC(Cl)c1c(C([NH-])=O)cnc2c1ncn2P(C)C,N,1451